**Calculated proton affinities (isolated molecules, 298.15 K, ±2 kJ/mol)**

NCC1CCCC1N

| ion formed | atom | proton affinity (kJ/mol) |
| --- | --- | --- |
| NCC1CCCC1[NH3+] | N | 984.9 |
| NC1CCCC1C[NH3+] | N | 983.6 |

NCC1CCCC1O

| ion formed | atom | proton affinity (kJ/mol) |
| --- | --- | --- |
| [NH3+]CC1CCCC1O | N | 959.0 |

NCC1CCCC1O[N+](=O)[O-]

| ion formed | atom | proton affinity (kJ/mol) |
| --- | --- | --- |
| [NH3+]CC1CCCC1O[N+](=O)[O-] | N | 929.8 |

NCC1CCCC1S

| ion formed | atom | proton affinity (kJ/mol) |
| --- | --- | --- |
| [NH3+]CC1CCCC1S | N | 946.0 |
| NCC1CCCC1[SH2+] | S | 837.1 |

O=C(O)C1CCCC1C(=O)O

| ion formed | atom | proton affinity (kJ/mol) |
| --- | --- | --- |
| O=C(O)C1CCCC1C(O)=[OH+] | O | 877.6 |

O=C(O)C1CCCC1C(F)(F)F

| ion formed | atom | proton affinity (kJ/mol) |
| --- | --- | --- |
| OC(=[OH+])C1CCCC1C(F)(F)F | O | 806.4 |

O=C(O)C1CCCC1C1CC1

| ion formed | atom | proton affinity (kJ/mol) |
| --- | --- | --- |
| OC(=[OH+])C1CCCC1C1CC1 | O | 850.3 |

O=C(O)C1CCCC1F

| ion formed | atom | proton affinity (kJ/mol) |
| --- | --- | --- |
| OC(=[OH+])C1CCCC1F | O | 830.3 |
| O=C([OH2+])C1CCCC1F | O | 752.0 |

O=C(O)C1CCCC1N[N+](=O)[O-]

| ion formed | atom | proton affinity (kJ/mol) |
| --- | --- | --- |
| O=[N+]([O-])NC1CCCC1C(O)=[OH+] | O | 848.5 |
| O=C(O)C1CCCC1[NH2+][N+](=O)[O-] | N | 832.4 |

O=C(O)C1CCCC1c1ccccc1

| ion formed | atom | proton affinity (kJ/mol) |
| --- | --- | --- |
| OC(=[OH+])C1CCCC1c1ccccc1 | O | 854.5 |

O=C(OO)C1CCCC1c1ccccc1

| ion formed | atom | proton affinity (kJ/mol) |
| --- | --- | --- |
| OOC(=[OH+])C1CCCC1c1ccccc1 | O | 833.8 |

O=CC1CCCC1Br

| ion formed | atom | proton affinity (kJ/mol) |
| --- | --- | --- |
| [OH+]=CC1CCCC1Br | O | 812.2 |